Conformers of N#CCC[C@@H](Cl)c1ccccc1 (computed, gas phase, atoms numbered as in the SMILES, hydrogens last, ±0.4 kJ/mol)

conformer	shape	relative energy (kJ/mol)
1	C2-C3-C4-C5 -57°; C3-C4-C5-Cl6 -180°; C4-C5-C7-C8 110°	0.00
2	C2-C3-C4-C5 60°; C3-C4-C5-Cl6 63°; C4-C5-C7-C8 116°	1.02
3	C2-C3-C4-C5 178°; C3-C4-C5-Cl6 62°; C4-C5-C7-C8 114°	4.45
4	C2-C3-C4-C5 -179°; C3-C4-C5-Cl6 178°; C4-C5-C7-C8 119°	5.31
5	C2-C3-C4-C5 78°; C3-C4-C5-Cl6 174°; C4-C5-C7-C8 113°	10.06